**Computed reaction enthalpies from bond strengths (gas phase, 298.15 K, bond dissociation enthalpies in kJ/mol, ±2 kJ/mol)**

COC(=O)CCC#N + water (O) -> methyl hydroperoxide (COO) + N#CCCC=O; broken O-C in COC(=O)CCC#N 423.9, O-H in water (O) 496.4; formed O-O in methyl hydroperoxide (COO) 184.3, C-H in N#CCCC=O 377.7; ΔH 920.3 - 562.0 = 358.3 kJ/mol